Electron affinities of radicals, computed (isolated molecules, 298.15 K, ±0.018 eV):

radical	anion	electron affinity (eV)
C[C](N)C(N)=O	C[C-](N)C(N)=O	0.767
CC([NH])C(C)(C)C	CC([NH-])C(C)(C)C	0.904
CC([NH])C1CC1	CC([NH-])C1CC1	0.913
CC([NH])C1CO1	CC([NH-])C1CO1	1.069
CC([NH])CCC#N	CC([NH-])CCC#N	1.437
CC([NH])CC#N	CC([NH-])CC#N	1.447
CC([NH])C(N)=O	CC([NH-])C(N)=O	1.459
CC([NH])CCO	CC([NH-])CCO	1.561
CC(N)C[CH]C#N	CC(N)C[CH-]C#N	1.582
CC(N)[CH]C#N	CC(N)[CH-]C#N	1.607
CC(N)[CH]C(=O)O	CC(N)[CH-]C(=O)O	1.943
CC(N)CC[O]	CC(N)CC[O-]	2.120
CC(N)C([NH])=O	CC(N)C([NH-])=O	2.995
CC(N)CC([O])=O	CC(N)CC(=O)[O-]	3.546